**Enthalpies of isomers of C10H17NOSi, computed (gas phase, 298.15 K, machine-learned potential, ±0.2 kcal/mol)**

| isomer | ΔH relative to the lowest isomer listed (kcal/mol) |
| --- | --- |
| C=CO[C@H](/C=C/[Si](C)(C)C)CC#N | 0.0 |
| C=CO[C@H](/C=C\[Si](C)(C)C)CC#N | 1.0 |